# Reaction thermochemistry (computed, isolated molecules, 298.15 K, ±0.03 eV)

reaction,type,reaction enthalpy (eV),Gibbs energy of reaction (eV)
NC(=O)C1CCN(F)C1 + O (water) ⇌ N (ammonia) + O=C(O)C1CCN(F)C1,hydrolysis of the C(=O)-N bond,0.070,0.091